Interaction energies, calculated (isolated molecules, molecules kept rigid in the shapes that they have in contact, zero with the same shapes far apart, ±0.004 eV)

**N=CC[N+](=O)[O-] and benzene (c1ccccc1), N···C**

| distance (Å) | interaction energy (eV) |
| --- | --- |
| 2.81 | -0.125 |
| 3.01 | -0.239 |
| 3.21 | -0.264 |
| 3.41 | -0.250 |
| 3.61 | -0.220 |
| 3.91 | -0.171 |
| 4.21 | -0.129 |
| 4.71 | -0.080 |
| 5.21 | -0.051 |
| 6.21 | -0.023 |
| 7.21 | -0.012 |
| 9.21 | -0.004 |

**C=CCP and chloromethane (CCl), P···Cl**

| distance (Å) | interaction energy (eV) |
| --- | --- |
| 3.53 | -0.111 |
| 3.73 | -0.151 |
| 3.93 | -0.161 |
| 4.13 | -0.155 |
| 4.33 | -0.141 |
| 4.63 | -0.116 |
| 4.93 | -0.092 |
| 5.43 | -0.060 |
| 5.93 | -0.039 |
| 6.93 | -0.017 |
| 7.93 | -0.008 |
| 9.93 | -0.003 |